Bond strengths of Nc1cc(Cc2ccccc2)no1, computed (isolated molecules, 298.15 K, from a machine-learned potential, ±0.02 eV):

bond,radicals formed,bond dissociation enthalpy (eV)
C-N,[NH2] + [c]1cc(Cc2ccccc2)no1,4.866
C-C,Nc1c[c]no1 + [CH2]c1ccccc1,4.179
C-C,[CH2]c1cc(N)on1 + [c]1ccccc1,4.087
N-H,[NH]c1cc(Cc2ccccc2)no1 + [H],3.779
C-H,Nc1[c]c(Cc2ccccc2)no1 + [H],5.286
C-H,Nc1cc([CH]c2ccccc2)no1 + [H],3.669
C-H,Nc1cc(Cc2[c]cccc2)no1 + [H],4.884
C-H,Nc1cc(Cc2c[c]ccc2)no1 + [H],4.879
C-H,Nc1cc(Cc2cc[c]cc2)no1 + [H],4.895